# Bonds broken and formed, computed (isolated molecules, 298.15 K, bond dissociation enthalpies in kJ/mol, machine-learned potential, ±2 kJ/mol)

CN(C)c1nc(C(F)(F)F)cs1 + C -> Cc1nc(C(F)(F)F)cs1 + CNC; broken C-N in CN(C)c1nc(C(F)(F)F)cs1 426.4, C-H in C 438.0; formed C-C in Cc1nc(C(F)(F)F)cs1 443.6, N-H in CNC 392.6; ΔH 864.4 - 836.2 = 28.2 kJ/mol

O=C1CC(C2CC2)CN1 + Cl -> O=C1CC(C2CC2)C(Cl)N1 + [H][H]; broken C-H in O=C1CC(C2CC2)CN1 389.8, Cl-H in Cl 431.1; formed C-Cl in O=C1CC(C2CC2)C(Cl)N1 341.0, H-H in [H][H] 435.4; ΔH 820.9 - 776.4 = 44.5 kJ/mol

COCNC(=O)CCc1ccccc1 + OO -> O=C(CCc1ccccc1)NO + COCO; broken N-C in COCNC(=O)CCc1ccccc1 404.8, O-O in OO 209.5; formed N-O in O=C(CCc1ccccc1)NO 298.9, C-O in COCO 408.7; ΔH 614.3 - 707.6 = -93.3 kJ/mol